Geometry and vibrations (calculated, isolated molecules, Å, at the energy minimum):

**CO[C@H](O)[P@@](CNO)c1ccccn1, C8H13N2O3P**

Frequencies (harmonic, cm-1): 44, 61, 69, 81, 112, 133, 157, 170, 190, 210, 240, 272, 300, 305, 322, 395, 401, 419, 471, 506, 592, 635, 722, 741, 760, 772, 775, 794, 863, 917, 920, 979, 984, 1014, 1020, 1037, 1069, 1089, 1105, 1115, 1121, 1164, 1173, 1183, 1211, 1236, 1263, 1271, 1281, 1314, 1364, 1373, 1456, 1471, 1480, 1494, 1495, 1499, 1510, 1521, 1608, 1631, 3000, 3007, 3013, 3098, 3115, 3151, 3179, 3188, 3200, 3214, 3476, 3524, 3835
Zero-point energy: 567.5 kJ/mol
Entropy at 298.15 K (vibrations below 60 cm^-1 counted as 60): 511.9 J/(mol K)
Rotational constants (GHz): 0.640, 0.540, 0.348

27
CO[C@H](O)[P@@](CNO)c1ccccn1
H 0.284 2.098 -1.226
H -1.009 -3.540 1.045
H 1.185 -0.238 -1.434
C -0.584 1.872 -0.623
H -3.888 2.511 -0.267
N -1.498 0.716 1.270
H -0.680 -3.687 -0.698
C 1.933 0.010 -0.685
H -0.938 -0.811 2.254
C -2.689 1.247 0.984
C -1.825 2.425 -0.901
C 0.586 -1.455 1.301
H 3.186 1.499 -2.881
C -2.904 2.105 -0.085
H 3.313 1.445 -0.357
O 3.470 0.877 -2.208
H -3.501 0.972 1.643
C -0.461 1.012 0.469
H 0.632 -3.928 0.479
N 2.639 1.222 -1.083
O 0.012 -1.980 0.132
P 1.152 0.296 0.967
H 2.610 -0.845 -0.581
O -0.267 -1.505 2.399
C -0.279 -3.364 0.257
H -1.950 3.093 -1.741
H 1.471 -2.045 1.570

**CO[C@H](O)c1c(S(C)(=O)=O)c(C)c(CCO)c2onnc12, C12H16N2O6S**

Frequencies (harmonic, cm-1): 33, 40, 63, 76, 82, 101, 116, 132, 149, 184, 193, 200, 210, 212, 223, 235, 255, 273, 279, 295, 313, 320, 328, 362, 370, 410, 441, 467, 489, 505, 536, 549, 570, 612, 628, 638, 676, 692, 696, 753, 783, 807, 828, 879, 903, 947, 974, 977, 988, 996, 1042, 1050, 1060, 1086, 1104, 1121, 1125, 1158, 1182, 1186, 1206, 1224, 1245, 1258, 1313, 1326, 1346, 1349, 1367, 1376, 1386, 1394, 1418, 1425, 1433, 1452, 1469, 1472, 1479, 1484, 1494, 1495, 1500, 1503, 1515, 1522, 1522, 1628, 1654, 3022, 3024, 3059, 3060, 3063, 3080, 3108, 3110, 3115, 3151, 3152, 3163, 3176, 3187, 3688, 3835
Zero-point energy: 754.5 kJ/mol
Entropy at 298.15 K (vibrations below 60 cm^-1 counted as 60): 618.8 J/(mol K)
Rotational constants (GHz): 0.409, 0.244, 0.178

37
CO[C@H](O)c1c(S(C)(=O)=O)c(C)c(CCO)c2onnc12
C 1.039 1.641 -1.068
H -2.438 2.174 0.441
H -1.858 -3.297 1.729
C 4.099 0.366 -0.391
H -3.697 0.429 3.218
H 3.334 1.233 -2.184
O -0.890 -3.089 -0.923
O -2.832 -1.701 -0.382
H 3.312 -0.524 -2.184
C -2.442 1.092 0.291
H -3.505 -0.094 -0.751
H 1.286 -2.686 0.015
H -4.631 0.644 1.718
N -0.535 3.150 -0.639
H 3.166 1.563 0.828
H 1.367 -2.586 -1.721
H 3.946 -0.514 0.239
H -3.682 1.995 2.376
C -1.069 0.713 -0.255
O 1.535 2.844 -1.361
N 0.446 3.784 -1.055
H 5.118 0.332 -0.771
O 4.013 1.549 0.378
S -1.451 -2.023 -0.152
C 1.683 0.409 -1.141
C -3.717 0.911 2.245
O -3.497 0.859 -0.576
O -2.570 0.459 1.540
C -0.260 1.786 -0.621
C 1.596 -2.047 -0.805
C -1.261 -2.403 1.557
H 2.670 -1.915 -0.737
H -0.211 -2.603 1.757
H -1.630 -1.559 2.130
C 3.125 0.357 -1.570
C 0.908 -0.702 -0.780
C -0.465 -0.546 -0.396

**CO[C@](OB(O)O)(c1c[nH]cn1)C1CCCC1, C10H17BN2O4**

Frequencies (harmonic, cm-1): 39, 56, 72, 81, 93, 101, 118, 144, 160, 191, 246, 258, 290, 314, 323, 350, 374, 415, 481, 513, 520, 538, 545, 591, 643, 666, 678, 713, 739, 742, 794, 837, 844, 860, 886, 903, 926, 928, 945, 954, 959, 1011, 1036, 1040, 1056, 1079, 1094, 1099, 1119, 1135, 1138, 1167, 1188, 1197, 1205, 1233, 1247, 1251, 1270, 1311, 1315, 1334, 1346, 1348, 1354, 1361, 1394, 1433, 1454, 1469, 1477, 1492, 1496, 1498, 1500, 1518, 1521, 1528, 1603, 3034, 3038, 3040, 3048, 3052, 3063, 3095, 3101, 3111, 3119, 3139, 3150, 3263, 3297, 3678, 3741, 3887
Zero-point energy: 747.7 kJ/mol
Entropy at 298.15 K (vibrations below 60 cm^-1 counted as 60): 537.7 J/(mol K)
Rotational constants (GHz): 0.588, 0.433, 0.343

34
CO[C@](OB(O)O)(c1c[nH]cn1)C1CCCC1
H -0.585 0.386 2.756
H -0.479 2.652 -1.142
C -0.874 -0.664 2.671
H -2.990 -0.101 2.428
H -0.652 -1.999 -0.274
H 0.667 -2.112 -2.166
H -2.679 -0.811 -0.156
C 0.052 -1.373 1.682
C 0.351 -0.183 -0.593
O -0.337 0.132 -1.794
C -2.242 -0.768 2.001
C -0.540 -1.068 0.285
H 0.015 -2.450 1.854
O 0.001 -2.021 -2.859
H -0.843 -1.101 3.668
H 1.087 -1.056 1.767
H 3.280 -1.017 -1.812
O 1.510 -0.950 -0.850
H 2.182 0.239 -2.424
H 3.024 0.468 -0.870
O -1.478 -0.402 -3.734
H 2.147 3.037 2.126
C 0.686 1.147 0.018
H 0.629 4.260 0.508
H -1.872 0.639 0.413
C 0.198 2.367 -0.359
N 0.770 3.267 0.505
H -1.569 -1.077 -4.407
C 1.571 2.565 1.349
H -2.617 -1.790 2.089
N 1.547 1.282 1.086
C -1.928 -0.444 0.540
B -0.588 -0.793 -2.777
C 2.556 -0.260 -1.529

**CO[C@H](OC(=O)[C@]1(N)[C@H](CCl)C[C@@H]1Cl)S[C@H]1CCC[C@H]2CCC[C@@H]21, C17H27Cl2NO3S**

Frequencies (harmonic, cm-1): 5, 25, 27, 53, 57, 65, 74, 78, 82, 106, 107, 119, 133, 161, 163, 169, 171, 198, 217, 241, 247, 276, 300, 317, 323, 336, 366, 373, 394, 407, 416, 428, 461, 475, 483, 506, 532, 546, 564, 621, 628, 734, 752, 767, 784, 792, 820, 826, 867, 870, 887, 890, 898, 901, 919, 933, 934, 936, 960, 965, 971, 987, 1022, 1028, 1044, 1078, 1085, 1090, 1105, 1119, 1121, 1129, 1144, 1147, 1161, 1161, 1182, 1185, 1189, 1209, 1218, 1234, 1237, 1245, 1256, 1260, 1271, 1277, 1280, 1294, 1296, 1311, 1315, 1322, 1328, 1328, 1338, 1345, 1350, 1359, 1369, 1370, 1379, 1388, 1403, 1407, 1414, 1484, 1485, 1490, 1494, 1494, 1500, 1500, 1502, 1507, 1516, 1521, 1666, 1772, 2970, 2983, 3013, 3024, 3029, 3029, 3035, 3046, 3064, 3069, 3072, 3078, 3079, 3089, 3091, 3091, 3099, 3101, 3105, 3109, 3116, 3130, 3159, 3160, 3173, 3485, 3563
Zero-point energy: 1132.4 kJ/mol
Entropy at 298.15 K (vibrations below 60 cm^-1 counted as 60): 716.7 J/(mol K)
Rotational constants (GHz): 0.329, 0.127, 0.113

51
CO[C@H](OC(=O)[C@]1(N)[C@H](CCl)C[C@@H]1Cl)S[C@H]1CCC[C@H]2CCC[C@@H]21
H -1.360 -0.320 -2.966
H 1.085 -1.032 -2.444
H 2.039 -0.857 3.483
H 0.794 -1.502 -4.712
O -1.441 0.328 2.042
C 1.144 -3.008 1.827
C 0.649 -2.495 3.201
C 1.267 -0.151 -3.061
H -1.298 2.348 0.074
C 0.308 0.960 -2.639
H 2.313 0.121 -2.932
Cl -0.627 -2.409 -0.321
H 0.095 1.873 1.579
H -1.788 -1.753 4.138
H -2.940 1.418 -3.784
C 1.587 -1.670 4.040
H -0.618 3.179 -1.323
H 1.090 1.415 4.014
C 1.020 1.329 1.397
H -1.654 2.616 -3.704
H -2.594 -1.627 2.741
H 0.962 3.070 3.365
N -1.847 -2.135 3.201
H 2.508 2.484 4.022
H -0.885 -3.769 1.555
H 1.785 -2.277 1.339
C -0.304 -2.873 1.360
C -1.044 2.231 -0.980
O 2.053 1.752 2.195
S 1.570 1.497 -0.299
H 1.587 -3.998 1.781
C -0.606 -1.874 2.514
H 0.673 1.920 -3.031
H 0.271 -3.327 3.796
H -2.775 1.013 -1.355
H -1.131 -0.278 -5.400
C -2.025 1.689 -3.254
H -0.365 0.189 -0.766
H -0.258 1.247 -5.322
H 2.361 -2.293 4.479
C -2.316 1.914 -1.771
C -0.491 -0.413 2.075
H -3.035 2.723 -1.639
C 1.615 2.203 3.474
O 0.756 -0.069 1.716
C 0.900 -0.431 -4.540
C 0.008 1.137 -1.158
H 1.676 -0.077 -5.216
C -0.436 0.305 -4.796
C -0.970 0.611 -3.402
Cl 0.690 -0.931 5.409